## Bond lengths and angles of O=C(Cc1ccccc1)[C@@]12CCCC[C@@H]1NCCC2, computed (isolated molecules, atoms numbered as in the SMILES, hydrogens last)

bond: length (Å)
O1=C2: 1.214
C2-C3: 1.521
C3-C4: 1.511
C4:C5: 1.393
C5:C6: 1.392
C6:C7: 1.389
C7:C8: 1.392
C8:C9: 1.389
C2-C10: 1.538
C10-C11: 1.545
C11-C12: 1.524
C12-C13: 1.523
C13-C14: 1.524
C14-C15: 1.532
C15-N16: 1.465
N16-C17: 1.462
C17-C18: 1.519
C18-C19: 1.525
C9:C4: 1.397
C15-C10: 1.536
C19-C10: 1.535

angle: value (degrees)
O1-C2-C3: 119.2
O1-C2-C10: 119.5
C3-C2-C10: 121.2
C2-C3-C4: 111.4
C3-C4-C5: 121.2
C3-C4-C9: 120.0
C5-C4-C9: 118.8
C4-C5-C6: 120.8
C5-C6-C7: 120.1
C6-C7-C8: 119.6
C7-C8-C9: 120.2
C8-C9-C4: 120.6
C2-C10-C11: 105.4
C2-C10-C15: 112.2